Computed geometry (isolated molecules, Å, at the energy minimum)

15
C4H9NO
C -0.2328 -0.1355 -0.5754
H 1.7855 -0.5759 -0.2426
O 0.0919 0.5307 2.3434
H 0.5696 -1.4293 -2.0769
C -0.3765 -0.9677 -1.8094
H -1.4177 0.8165 0.7649
H 2.0598 0.7853 1.7227
N -1.3656 0.5801 -0.2140
H -1.1176 -1.7551 -1.6613
C 0.9211 -0.0323 0.1087
H 0.8468 1.8839 1.0687
H -0.7123 -0.3495 -2.6428
C 1.0486 0.8406 1.3172
H -2.2317 0.2270 -0.5813
H 0.1309 -0.4189 2.4783
SMILES: C/C(N)=C/CO